# Computed conformers (isolated molecules, atoms numbered as in the SMILES, hydrogens last, ±0.004 eV)

## O=C(O)[C@@H]1C[C@@H](Cl)CCC1=O

{"conformer": "1", "shape": "O1-C2-O3-H12 175°; O1-C2-C4-C5 -43°; hydrogen bond O3-H···O11 1.70 Å", "delta_e_ev": 0.000}
{"conformer": "2", "shape": "O1-C2-O3-H12 4°; O1-C2-C4-C5 23°", "delta_e_ev": 0.004}
{"conformer": "3", "shape": "O1-C2-O3-H12 -3°; O1-C2-C4-C5 -139°", "delta_e_ev": 0.053}
{"conformer": "4", "shape": "O1-C2-O3-H12 175°; O1-C2-C4-C5 1°; hydrogen bond O3-H···O11 2.08 Å", "delta_e_ev": 0.129}

## O=C(O)[C@@H]1C[C@H](Cl)CCC1=O

{"conformer": "1", "shape": "O1-C2-O3-H12 179°; O1-C2-C4-C5 -53°; hydrogen bond O3-H···O11 1.71 Å", "delta_e_ev": 0.000}
{"conformer": "2", "shape": "O1-C2-O3-H12 4°; O1-C2-C4-C5 25°", "delta_e_ev": 0.006}
{"conformer": "3", "shape": "O1-C2-O3-H12 -2°; O1-C2-C4-C5 128°", "delta_e_ev": 0.025}
{"conformer": "4", "shape": "O1-C2-O3-H12 -3°; O1-C2-C4-C5 -138°", "delta_e_ev": 0.037}
{"conformer": "5", "shape": "O1-C2-O3-H12 1°; O1-C2-C4-C5 -50°", "delta_e_ev": 0.045}

## CS(=O)(=O)CNC(=O)CS(C)(=O)=O

{"conformer": "1", "shape": "C1-S2-C5-N6 -98°; S2-C5-N6-C7 75°; C5-N6-C7-O8 7°; N6-C7-C9-S10 47°; C7-C9-S10-C11 59°; hydrogen bond N6-H···O12 1.99 Å", "delta_e_ev": 0.000}
{"conformer": "2", "shape": "C1-S2-C5-N6 64°; S2-C5-N6-C7 91°; C5-N6-C7-O8 14°; N6-C7-C9-S10 61°; C7-C9-S10-C11 59°; hydrogen bond N6-H···O12 2.09 Å", "delta_e_ev": 0.033}
{"conformer": "3", "shape": "C1-S2-C5-N6 -68°; S2-C5-N6-C7 110°; C5-N6-C7-O8 7°; N6-C7-C9-S10 108°; C7-C9-S10-C11 71°", "delta_e_ev": 0.053}
{"conformer": "4", "shape": "C1-S2-C5-N6 -60°; S2-C5-N6-C7 100°; C5-N6-C7-O8 6°; N6-C7-C9-S10 53°; C7-C9-S10-C11 173°; hydrogen bond N6-H···O12 2.12 Å", "delta_e_ev": 0.107}

## NC(=O)c1cccc2c1CCN2

{"conformer": "1", "shape": "H13-N1-C2-O3 161°; N1-C2-C4-C5 -23°", "delta_e_ev": 0.000}
{"conformer": "2", "shape": "H13-N1-C2-O3 -9°; N1-C2-C4-C5 24°", "delta_e_ev": 0.011}
{"conformer": "3", "shape": "H13-N1-C2-O3 -11°; N1-C2-C4-C5 -156°", "delta_e_ev": 0.053}
{"conformer": "4", "shape": "H13-N1-C2-O3 158°; N1-C2-C4-C5 144°", "delta_e_ev": 0.106}
{"conformer": "5", "shape": "H13-N1-C2-O3 -161°; N1-C2-C4-C5 -159°", "delta_e_ev": 0.164}

## c1cc(-c2ccncc2)cc(C2CC2)c1

{"conformer": "1", "shape": "C2-C3-C4-C5 -143°; C10-C11-C12-C13 -144°", "delta_e_ev": 0.000}
{"conformer": "2", "shape": "C2-C3-C4-C5 38°; C10-C11-C12-C13 -32°", "delta_e_ev": 0.000}
{"conformer": "3", "shape": "C2-C3-C4-C5 -37°; C10-C11-C12-C13 122°", "delta_e_ev": 0.042}
{"conformer": "4", "shape": "C2-C3-C4-C5 -37°; C10-C11-C12-C13 -135°", "delta_e_ev": 0.043}

## CSCOC(=O)OCC(F)(F)F

{"conformer": "1", "shape": "C1-S2-C3-O4 -83°; S2-C3-O4-C5 95°; C3-O4-C5-O6 1°; O4-C5-O7-C8 -176°; C5-O7-C8-C9 102°", "delta_e_ev": 0.000}
{"conformer": "2", "shape": "C1-S2-C3-O4 69°; S2-C3-O4-C5 174°; C3-O4-C5-O6 -1°; O4-C5-O7-C8 -178°; C5-O7-C8-C9 102°", "delta_e_ev": 0.020}
{"conformer": "3", "shape": "C1-S2-C3-O4 -69°; S2-C3-O4-C5 -179°; C3-O4-C5-O6 1°; O4-C5-O7-C8 -176°; C5-O7-C8-C9 102°", "delta_e_ev": 0.026}
{"conformer": "4", "shape": "C1-S2-C3-O4 -69°; S2-C3-O4-C5 -176°; C3-O4-C5-O6 1°; O4-C5-O7-C8 -180°; C5-O7-C8-C9 -176°", "delta_e_ev": 0.028}